# Computed reaction energies (gas phase, 298.15 K, from a machine-learned potential, ±0.04 eV)

reaction: ΔH (eV); Gibbs energy of reaction (eV); log10 K
- CC(C)c1ccc2nc(N(C)C)[nH]c2c1 + C = CCC + Cc1ccc2nc(N(C)C)[nH]c2c1: 0.169; 0.055; -0.9
- CC(C)c1ccc2nc(N(C)C)[nH]c2c1 + ClCl = CC(C)c1ccc2nc(N(C)C)[nH]c2c1Cl + Cl: -1.315; -1.290; 21.8
- CC(C)c1ccc2nc(N(C)C)[nH]c2c1 + ClCl = CN(C)c1nc2ccc(C(C)(C)Cl)cc2[nH]1 + Cl: -1.379; -1.327; 22.4
- CC(C)c1ccc2nc(N(C)C)[nH]c2c1 + ClCl = CC(C)c1cc(Cl)c2nc(N(C)C)[nH]c2c1 + Cl: -1.266; -1.245; 21.0
- CC(C)c1ccc2nc(N(C)C)[nH]c2c1 + O[N+](=O)[O-] = CC(C)c1cc([N+](=O)[O-])c2nc(N(C)C)[nH]c2c1 + O: -1.224; -1.167; 19.7
- CC(C)c1ccc2nc(N(C)C)[nH]c2c1 + O[N+](=O)[O-] = CC(C)c1cc2[nH]c(N(C)C)nc2cc1[N+](=O)[O-] + O: -1.252; -1.182; 20.0
- CC(C)c1ccc2nc(N(C)C)[nH]c2c1 + ClCl = CC(C)c1ccc2nc(N(C)CCl)[nH]c2c1 + Cl: -1.418; -1.379; 23.3
- CC(C)c1ccc2nc(N(C)C)[nH]c2c1 + C = CC + CCc1ccc2nc(N(C)C)[nH]c2c1: 0.165; 0.108; -1.8
- CC(C)c1ccc2nc(N)[nH]c2c1 + ClCl = CC(C)c1ccc2nc(N)[nH]c2c1Cl + Cl: -1.302; -1.277; 21.6
- CC(C)c1ccc2nc(N)[nH]c2c1 + O[N+](=O)[O-] = CC(C)c1cc([N+](=O)[O-])c2nc(N)[nH]c2c1 + O: -1.192; -1.132; 19.1
- CC(C)c1ccc2nc(N)[nH]c2c1 + ClCl = CC(C)(Cl)c1ccc2nc(N)[nH]c2c1 + Cl: -1.369; -1.317; 22.3
- CC(C)c1ccc2nc(N)[nH]c2c1 + C = CCC + Cc1ccc2nc(N)[nH]c2c1: 0.169; 0.059; -1.0
- CC(C)c1ccc2nc(N)[nH]c2c1 + ClCl = CC(CCl)c1ccc2nc(N)[nH]c2c1 + Cl: -1.270; -1.246; 21.1
- CC(C)c1ccc2nc(N)[nH]c2c1 + O[N+](=O)[O-] = CC(C)c1cc2[nH]c(N)nc2cc1[N+](=O)[O-] + O: -1.235; -1.164; 19.7
- CC(C)c1ccc2nc(N)[nH]c2c1 + ClCl = CC(C)c1cc2[nH]c(N)nc2cc1Cl + Cl: -1.237; -1.215; 20.5